Isomers (computed, isolated molecules, 298.15 K)

**C14H18O (±0.7 kcal/mol)**

{"isomer": "c1ccc(C[C@@H]2C[C@@H](C3CC3)CO2)cc1", "enthalpy_above_the_lowest_of_these_kcal_per_mol": 33.8}
{"isomer": "COCC1=CCC[C@@H]1Cc1ccccc1", "enthalpy_above_the_lowest_of_these_kcal_per_mol": 30.6}
{"isomer": "C=Cc1cccc(C(C)(C)C)c1C(C)=O", "enthalpy_above_the_lowest_of_these_kcal_per_mol": 21.8}
{"isomer": "Cc1ccc(C2=CCC[C@@H]2CCO)cc1", "enthalpy_above_the_lowest_of_these_kcal_per_mol": 17.0}
{"isomer": "c1ccc2c(c1)CCC[C@@H]1CCOC[C@H]21", "enthalpy_above_the_lowest_of_these_kcal_per_mol": 11.1}
{"isomer": "C[C@@H]1CCC(=O)[C@H](Cc2ccccc2)C1", "enthalpy_above_the_lowest_of_these_kcal_per_mol": 0.0}

**C11H16O (±0.2 kcal/mol)**

{"isomer": "C#CC[C@@H](/C=C\\C(C)C)OC=C", "enthalpy_above_the_lowest_of_these_kcal_per_mol": 0.8}
{"isomer": "C#CC[C@@H](/C=C/C(C)C)OC=C", "enthalpy_above_the_lowest_of_these_kcal_per_mol": 0.0}